# Bond strengths, calculated (isolated molecules, 298.15 K, some bonds left out, ±2 kJ/mol)

## Clc1cccnn1

{"bond": "C-Cl", "radicals_formed": "chlorine atom ([Cl]) + [c]1cccnn1", "bond_dissociation_enthalpy_kj_per_mol": 388}
{"bond": "C-H", "radicals_formed": "Clc1cc[c]nn1 + hydrogen atom ([H])", "bond_dissociation_enthalpy_kj_per_mol": 459}
{"bond": "C-H", "radicals_formed": "Clc1c[c]cnn1 + hydrogen atom ([H])", "bond_dissociation_enthalpy_kj_per_mol": 468}
{"bond": "C-H", "radicals_formed": "Clc1[c]ccnn1 + hydrogen atom ([H])", "bond_dissociation_enthalpy_kj_per_mol": 472}

## CCC(O)C(=O)OCc1ccccc1

{"bond": "C-C", "radicals_formed": "ethyl radical ([CH2]C) + O=C([CH]O)OCc1ccccc1", "bond_dissociation_enthalpy_kj_per_mol": 321}
{"bond": "C-O", "radicals_formed": "CCC(O)C([O])=O + benzyl radical ([CH2]c1ccccc1)", "bond_dissociation_enthalpy_kj_per_mol": 334}
{"bond": "C-H", "radicals_formed": "CC[C](O)C(=O)OCc1ccccc1 + hydrogen atom ([H])", "bond_dissociation_enthalpy_kj_per_mol": 352}
{"bond": "C-H", "radicals_formed": "CCC(O)C(=O)O[CH]c1ccccc1 + hydrogen atom ([H])", "bond_dissociation_enthalpy_kj_per_mol": 366}
{"bond": "C-O", "radicals_formed": "CC[CH]C(=O)OCc1ccccc1 + hydroxyl radical ([OH])", "bond_dissociation_enthalpy_kj_per_mol": 382}
{"bond": "C-C", "radicals_formed": "CC[CH]O + O=[C]OCc1ccccc1", "bond_dissociation_enthalpy_kj_per_mol": 384}
{"bond": "C-C", "radicals_formed": "methyl radical ([CH3]) + [CH2]C(O)C(=O)OCc1ccccc1", "bond_dissociation_enthalpy_kj_per_mol": 385}
{"bond": "C-H", "radicals_formed": "C[CH]C(O)C(=O)OCc1ccccc1 + hydrogen atom ([H])", "bond_dissociation_enthalpy_kj_per_mol": 420}
{"bond": "C-H", "radicals_formed": "[CH2]CC(O)C(=O)OCc1ccccc1 + hydrogen atom ([H])", "bond_dissociation_enthalpy_kj_per_mol": 426}
{"bond": "C-O", "radicals_formed": "CCC(O)[C]=O + [O]Cc1ccccc1", "bond_dissociation_enthalpy_kj_per_mol": 429}
{"bond": "C-C", "radicals_formed": "[CH2]OC(=O)C(O)CC + phenyl radical ([c]1ccccc1)", "bond_dissociation_enthalpy_kj_per_mol": 432}
{"bond": "O-H", "radicals_formed": "CCC([O])C(=O)OCc1ccccc1 + hydrogen atom ([H])", "bond_dissociation_enthalpy_kj_per_mol": 461}
{"bond": "C-H", "radicals_formed": "CCC(O)C(=O)OCc1c[c]ccc1 + hydrogen atom ([H])", "bond_dissociation_enthalpy_kj_per_mol": 472}
{"bond": "C-H", "radicals_formed": "CCC(O)C(=O)OCc1cc[c]cc1 + hydrogen atom ([H])", "bond_dissociation_enthalpy_kj_per_mol": 472}
{"bond": "C-H", "radicals_formed": "CCC(O)C(=O)OCc1[c]cccc1 + hydrogen atom ([H])", "bond_dissociation_enthalpy_kj_per_mol": 472}

## CCn1ccc(=O)cc1

{"bond": "C-N", "radicals_formed": "ethyl radical ([CH2]C) + O=C1C=C[N]C=C1", "bond_dissociation_enthalpy_kj_per_mol": 319}
{"bond": "C-C", "radicals_formed": "methyl radical ([CH3]) + [CH2]n1ccc(=O)cc1", "bond_dissociation_enthalpy_kj_per_mol": 349}
{"bond": "C-H", "radicals_formed": "C[CH]n1ccc(=O)cc1 + hydrogen atom ([H])", "bond_dissociation_enthalpy_kj_per_mol": 388}
{"bond": "C-H", "radicals_formed": "[CH2]Cn1ccc(=O)cc1 + hydrogen atom ([H])", "bond_dissociation_enthalpy_kj_per_mol": 429}
{"bond": "C-H", "radicals_formed": "CCn1[c]cc(=O)cc1 + hydrogen atom ([H])", "bond_dissociation_enthalpy_kj_per_mol": 466}
{"bond": "C-H", "radicals_formed": "CCn1c[c]c(=O)cc1 + hydrogen atom ([H])", "bond_dissociation_enthalpy_kj_per_mol": 484}

## Nc1nc2ccc(C(=O)O)cc2[nH]1

{"bond": "N-H", "radicals_formed": "NC1=Nc2ccc(C(=O)O)cc2[N]1 + hydrogen atom ([H])", "bond_dissociation_enthalpy_kj_per_mol": 371}
{"bond": "N-H", "radicals_formed": "[NH]c1nc2ccc(C(=O)O)cc2[nH]1 + hydrogen atom ([H])", "bond_dissociation_enthalpy_kj_per_mol": 372}
{"bond": "O-H", "radicals_formed": "Nc1nc2ccc(C([O])=O)cc2[nH]1 + hydrogen atom ([H])", "bond_dissociation_enthalpy_kj_per_mol": 456}
{"bond": "C-C", "radicals_formed": "Nc1nc2cc[c]cc2[nH]1 + O=[C]O", "bond_dissociation_enthalpy_kj_per_mol": 456}
{"bond": "C-O", "radicals_formed": "Nc1nc2ccc([C]=O)cc2[nH]1 + hydroxyl radical ([OH])", "bond_dissociation_enthalpy_kj_per_mol": 457}
{"bond": "C-N", "radicals_formed": "amino radical ([NH2]) + O=C(O)c1ccc2n[c][nH]c2c1", "bond_dissociation_enthalpy_kj_per_mol": 471}
{"bond": "C-H", "radicals_formed": "Nc1nc2c[c]c(C(=O)O)cc2[nH]1 + hydrogen atom ([H])", "bond_dissociation_enthalpy_kj_per_mol": 477}
{"bond": "C-H", "radicals_formed": "Nc1nc2ccc(C(=O)O)[c]c2[nH]1 + hydrogen atom ([H])", "bond_dissociation_enthalpy_kj_per_mol": 480}
{"bond": "C-H", "radicals_formed": "Nc1nc2[c]cc(C(=O)O)cc2[nH]1 + hydrogen atom ([H])", "bond_dissociation_enthalpy_kj_per_mol": 480}

## C=C(C)[SiH2]OCC(N)=O

{"bond": "C-C", "radicals_formed": "[CH2]O[SiH2]C(=C)C + N[C]=O", "bond_dissociation_enthalpy_kj_per_mol": 359}
{"bond": "C-H", "radicals_formed": "[CH2]C(=C)[SiH2]OCC(N)=O + hydrogen atom ([H])", "bond_dissociation_enthalpy_kj_per_mol": 371}
{"bond": "C-H", "radicals_formed": "C=C(C)[SiH2]O[CH]C(N)=O + hydrogen atom ([H])", "bond_dissociation_enthalpy_kj_per_mol": 376}
{"bond": "C-C", "radicals_formed": "C=[C][SiH2]OCC(N)=O + methyl radical ([CH3])", "bond_dissociation_enthalpy_kj_per_mol": 389}
{"bond": "C-O", "radicals_formed": "C=C(C)[SiH2][O] + [CH2]C(N)=O", "bond_dissociation_enthalpy_kj_per_mol": 392}
{"bond": "Si-H", "radicals_formed": "C=C(C)[SiH]OCC(N)=O + hydrogen atom ([H])", "bond_dissociation_enthalpy_kj_per_mol": 394}
{"bond": "C-Si", "radicals_formed": "C=[C]C + NC(=O)CO[SiH2]", "bond_dissociation_enthalpy_kj_per_mol": 407}
{"bond": "C-N", "radicals_formed": "C=C(C)[SiH2]OC[C]=O + amino radical ([NH2])", "bond_dissociation_enthalpy_kj_per_mol": 426}
{"bond": "C-H", "radicals_formed": "[CH]=C(C)[SiH2]OCC(N)=O + hydrogen atom ([H])", "bond_dissociation_enthalpy_kj_per_mol": 453}
{"bond": "O-Si", "radicals_formed": "C=C(C)[SiH2] + NC(=O)C[O]", "bond_dissociation_enthalpy_kj_per_mol": 477}
{"bond": "N-H", "radicals_formed": "C=C(C)[SiH2]OCC([NH])=O + hydrogen atom ([H])", "bond_dissociation_enthalpy_kj_per_mol": 481}

## CCC=CC=NC1CCC1

{"bond": "C-C", "radicals_formed": "methyl radical ([CH3]) + [CH2]C=CC=NC1CCC1", "bond_dissociation_enthalpy_kj_per_mol": 298}
{"bond": "C-N", "radicals_formed": "CCC=CC=[N] + [CH]1CCC1", "bond_dissociation_enthalpy_kj_per_mol": 332}
{"bond": "C-H", "radicals_formed": "CCC=CC=N[C]1CCC1 + hydrogen atom ([H])", "bond_dissociation_enthalpy_kj_per_mol": 337}
{"bond": "C-H", "radicals_formed": "CCC=C[C]=NC1CCC1 + hydrogen atom ([H])", "bond_dissociation_enthalpy_kj_per_mol": 410}
{"bond": "C-H", "radicals_formed": "CCC=CC=NC1C[CH]C1 + hydrogen atom ([H])", "bond_dissociation_enthalpy_kj_per_mol": 420}
{"bond": "C-H", "radicals_formed": "CCC=CC=NC1[CH]CC1 + hydrogen atom ([H])", "bond_dissociation_enthalpy_kj_per_mol": 424}
{"bond": "C-C", "radicals_formed": "ethyl radical ([CH2]C) + [CH]=CC=NC1CCC1", "bond_dissociation_enthalpy_kj_per_mol": 425}
{"bond": "C-H", "radicals_formed": "[CH2]CC=CC=NC1CCC1 + hydrogen atom ([H])", "bond_dissociation_enthalpy_kj_per_mol": 426}
{"bond": "C-C", "radicals_formed": "[CH]=CCC + [CH]=NC1CCC1", "bond_dissociation_enthalpy_kj_per_mol": 443}
{"bond": "C-H", "radicals_formed": "CC[C]=CC=NC1CCC1 + hydrogen atom ([H])", "bond_dissociation_enthalpy_kj_per_mol": 454}
{"bond": "C-H", "radicals_formed": "CCC=[C]C=NC1CCC1 + hydrogen atom ([H])", "bond_dissociation_enthalpy_kj_per_mol": 468}

## O=CC(=O)c1nnon1

{"bond": "C-C", "radicals_formed": "formyl radical ([CH]=O) + O=[C]c1nnon1", "bond_dissociation_enthalpy_kj_per_mol": 299}
{"bond": "C-H", "radicals_formed": "O=[C]C(=O)c1nnon1 + hydrogen atom ([H])", "bond_dissociation_enthalpy_kj_per_mol": 353}
{"bond": "C-C", "radicals_formed": "O=[C]C=O + [c]1nnon1", "bond_dissociation_enthalpy_kj_per_mol": 409}

## N#Cc1ccc2cccc(Cl)c2c1[N+](=O)[O-]

{"bond": "C-N", "radicals_formed": "N#Cc1[c]c2c(Cl)cccc2cc1 + O=[N+][O-]", "bond_dissociation_enthalpy_kj_per_mol": 257}
{"bond": "C-Cl", "radicals_formed": "N#Cc1ccc2ccc[c]c2c1[N+](=O)[O-] + chlorine atom ([Cl])", "bond_dissociation_enthalpy_kj_per_mol": 388}
{"bond": "C-H", "radicals_formed": "N#Cc1ccc2c[c]cc(Cl)c2c1[N+](=O)[O-] + hydrogen atom ([H])", "bond_dissociation_enthalpy_kj_per_mol": 476}
{"bond": "C-H", "radicals_formed": "N#Cc1c[c]c2cccc(Cl)c2c1[N+](=O)[O-] + hydrogen atom ([H])", "bond_dissociation_enthalpy_kj_per_mol": 478}
{"bond": "C-H", "radicals_formed": "N#Cc1ccc2[c]ccc(Cl)c2c1[N+](=O)[O-] + hydrogen atom ([H])", "bond_dissociation_enthalpy_kj_per_mol": 479}
{"bond": "C-H", "radicals_formed": "N#Cc1ccc2cc[c]c(Cl)c2c1[N+](=O)[O-] + hydrogen atom ([H])", "bond_dissociation_enthalpy_kj_per_mol": 480}
{"bond": "C-H", "radicals_formed": "N#Cc1[c]cc2cccc(Cl)c2c1[N+](=O)[O-] + hydrogen atom ([H])", "bond_dissociation_enthalpy_kj_per_mol": 484}
{"bond": "C-C", "radicals_formed": "[C]#N + O=[N+]([O-])c1[c]ccc2cccc(Cl)c12", "bond_dissociation_enthalpy_kj_per_mol": 549}